Tautomeric equilibria (calculated, isolated molecules, 298.15 K, ±0.4 kcal/mol):

tautomer A            tautomer B              ΔH (A to B) (kcal/mol)  ΔG (A to B) (kcal/mol)
O=C(Br)CC1CCC1        OC(Br)=CC1CCC1          19.5                    19.0
CC(C)COC(=O)CO        CC(C)COC(O)C=O          18.6                    18.6
ON=CC1CC1B(O)O        O=NCC1CC1B(O)O          17.0                    16.6
CS(=O)(=O)c1ccc(N)s1  CS(=O)(=O)C1=CCC(=N)S1  11.1                    11.1